Geometry (calculated, isolated molecules, Å, at the energy minimum)

19
C7H9NO2
C -1.720 0.737 -0.214
C 0.927 -1.709 -0.896
H 2.787 -2.601 -1.211
H -0.464 2.443 0.305
C 0.698 0.621 -0.021
O 0.134 0.725 2.736
C -1.219 -0.629 -0.640
O -1.887 -1.548 -1.060
C -0.525 1.372 0.506
N 0.146 -0.635 -0.490
H -2.002 1.289 -1.111
H 0.337 -2.548 -1.235
H -1.631 1.621 2.408
H 1.187 1.154 -0.840
H 1.420 0.446 0.774
C 2.261 -1.720 -0.881
C -0.682 1.224 2.005
H -2.611 0.636 0.404
H 2.845 -0.877 -0.543
SMILES: C=CN1C[C@H](C=O)CC1=O